# Vibrations (computed, isolated molecules, harmonic)

## CP(C)[C@@](O)(Cc1nc(Br)ns1)C(=O)O, C7H10BrN2O3PS

Frequencies (harmonic, cm-1): 34, 47, 55, 77, 100, 128, 168, 192, 202, 209, 224, 230, 262, 264, 287, 289, 326, 368, 391, 400, 502, 545, 556, 577, 655, 685, 690, 700, 732, 775, 783, 823, 834, 849, 861, 878, 912, 950, 974, 1009, 1076, 1112, 1175, 1237, 1266, 1294, 1312, 1329, 1359, 1400, 1415, 1453, 1463, 1471, 1474, 1479, 1485, 1525, 1792, 3034, 3037, 3050, 3107, 3121, 3128, 3134, 3135, 3336, 3643
Zero-point energy: 4.797 eV
Entropy at 298.15 K (vibrations below 60 cm^-1 counted as 60): 543.4 J/(mol K)
Rotational constants (GHz): 0.612, 0.224, 0.198

## CP(C)[C@@H](O)[C@H](N)Sc1nnsn1, C5H11N4OPS2

Frequencies (harmonic, cm-1): 33, 46, 52, 71, 95, 149, 166, 194, 217, 223, 228, 246, 264, 276, 313, 325, 364, 401, 427, 476, 542, 652, 666, 695, 705, 720, 730, 764, 820, 831, 866, 871, 883, 928, 938, 968, 986, 1042, 1143, 1151, 1178, 1209, 1260, 1274, 1314, 1322, 1334, 1404, 1411, 1416, 1469, 1470, 1478, 1486, 1658, 3026, 3028, 3054, 3111, 3113, 3116, 3129, 3138, 3510, 3598, 3786
Zero-point energy: 4.821 eV
Entropy at 298.15 K (vibrations below 60 cm^-1 counted as 60): 522.6 J/(mol K)
Rotational constants (GHz): 1.413, 0.249, 0.229

## CP(C)[C@@H](O)[C@H](OC[C@@H](c1ncno1)[N+](=O)[O-])B(O)OB(O)O, C8H16B2N3O9P

Frequencies (harmonic, cm-1): 17, 24, 32, 42, 46, 51, 53, 71, 78, 90, 94, 108, 126, 143, 168, 187, 198, 206, 213, 224, 244, 265, 281, 290, 311, 344, 383, 385, 400, 406, 428, 472, 485, 540, 570, 628, 634, 650, 653, 662, 679, 688, 704, 730, 734, 755, 775, 818, 828, 842, 881, 891, 901, 915, 922, 926, 969, 976, 992, 1014, 1030, 1045, 1056, 1060, 1075, 1096, 1124, 1157, 1178, 1194, 1229, 1256, 1270, 1294, 1310, 1313, 1327, 1330, 1335, 1358, 1362, 1384, 1390, 1421, 1432, 1454, 1466, 1471, 1473, 1478, 1486, 1512, 1521, 1630, 1637, 2980, 3003, 3020, 3036, 3039, 3066, 3126, 3126, 3130, 3133, 3139, 3278, 3790, 3792, 3812, 3888
Zero-point energy: 7.852 eV
Entropy at 298.15 K (vibrations below 60 cm^-1 counted as 60): 712.3 J/(mol K)
Rotational constants (GHz): 0.311, 0.159, 0.120